# Calculated effects of one substituent (isolated molecules, 298.15 K, from a machine-learned potential, ±2 kJ/mol)

## Bond dissociation enthalpy

substituent	molecule	product	bond dissociation enthalpy (kJ/mol)
tert-butyl	CC(C)c1nc2ccc(C(C)(C)C)cc2[nH]1	CC(C)c1nc2ccc(C(C)(C)C)[c]c2[nH]1 + [H]	468.5
dimethylamino	CC(C)c1nc2ccc(N(C)C)cc2[nH]1	CC(C)c1nc2ccc(N(C)C)[c]c2[nH]1 + [H]	470.2
carbamoyl	CC(C)c1nc2ccc(C(N)=O)cc2[nH]1	CC(C)c1nc2ccc(C(N)=O)[c]c2[nH]1 + [H]	470.6
isopropyl	CC(C)c1ccc2nc(C(C)C)[nH]c2c1	CC(C)c1[c]c2[nH]c(C(C)C)nc2cc1 + [H]	472.0
methylthio	CSc1ccc2nc(C(C)C)[nH]c2c1	CSc1[c]c2[nH]c(C(C)C)nc2cc1 + [H]	472.7
cyclopropyl	CC(C)c1nc2ccc(C3CC3)cc2[nH]1	CC(C)c1nc2ccc(C3CC3)[c]c2[nH]1 + [H]	472.8
acetyl	CC(=O)c1ccc2nc(C(C)C)[nH]c2c1	CC(=O)c1[c]c2[nH]c(C(C)C)nc2cc1 + [H]	472.9
vinyl	C=Cc1ccc2nc(C(C)C)[nH]c2c1	C=Cc1[c]c2[nH]c(C(C)C)nc2cc1 + [H]	473.2
ethyl	CCc1ccc2nc(C(C)C)[nH]c2c1	CCc1[c]c2[nH]c(C(C)C)nc2cc1 + [H]	473.6
H	CC(C)c1nc2ccccc2[nH]1	CC(C)c1nc2ccc[c]c2[nH]1 + [H]	473.8
methyl	Cc1ccc2nc(C(C)C)[nH]c2c1	Cc1[c]c2[nH]c(C(C)C)nc2cc1 + [H]	473.9
phenyl	CC(C)c1nc2ccc(-c3ccccc3)cc2[nH]1	CC(C)c1nc2ccc(-c3ccccc3)[c]c2[nH]1 + [H]	474.0
aminomethyl	CC(C)c1nc2ccc(CN)cc2[nH]1	CC(C)c1nc2ccc(CN)[c]c2[nH]1 + [H]	474.0
methoxy	COc1ccc2nc(C(C)C)[nH]c2c1	COc1[c]c2[nH]c(C(C)C)nc2cc1 + [H]	474.5
acetoxy	CC(=O)Oc1ccc2nc(C(C)C)[nH]c2c1	CC(=O)Oc1[c]c2[nH]c(C(C)C)nc2cc1 + [H]	475.4
mercapto	CC(C)c1nc2ccc(S)cc2[nH]1	CC(C)c1nc2ccc(S)[c]c2[nH]1 + [H]	475.5
hydroxymethyl	CC(C)c1nc2ccc(CO)cc2[nH]1	CC(C)c1nc2ccc(CO)[c]c2[nH]1 + [H]	476.2
acetamido	CC(=O)Nc1ccc2nc(C(C)C)[nH]c2c1	CC(=O)Nc1[c]c2[nH]c(C(C)C)nc2cc1 + [H]	476.7
amino	CC(C)c1nc2ccc(N)cc2[nH]1	CC(C)c1nc2ccc(N)[c]c2[nH]1 + [H]	476.9
hydroxy	CC(C)c1nc2ccc(O)cc2[nH]1	CC(C)c1nc2ccc(O)[c]c2[nH]1 + [H]	478.9
methoxycarbonyl	COC(=O)c1ccc2nc(C(C)C)[nH]c2c1	COC(=O)c1[c]c2[nH]c(C(C)C)nc2cc1 + [H]	478.9
formyl	CC(C)c1nc2ccc(C=O)cc2[nH]1	CC(C)c1nc2ccc(C=O)[c]c2[nH]1 + [H]	478.9
bromo	CC(C)c1nc2ccc(Br)cc2[nH]1	CC(C)c1nc2ccc(Br)[c]c2[nH]1 + [H]	479.0
ethynyl	C#Cc1ccc2nc(C(C)C)[nH]c2c1	C#Cc1[c]c2[nH]c(C(C)C)nc2cc1 + [H]	479.3
carboxy	CC(C)c1nc2ccc(C(=O)O)cc2[nH]1	CC(C)c1nc2ccc(C(=O)O)[c]c2[nH]1 + [H]	479.3
trifluoromethyl	CC(C)c1nc2ccc(C(F)(F)F)cc2[nH]1	CC(C)c1nc2ccc(C(F)(F)F)[c]c2[nH]1 + [H]	480.2
cyano	CC(C)c1nc2ccc(C#N)cc2[nH]1	CC(C)c1nc2ccc(C#N)[c]c2[nH]1 + [H]	481.1
chloro	CC(C)c1nc2ccc(Cl)cc2[nH]1	CC(C)c1nc2ccc(Cl)[c]c2[nH]1 + [H]	481.1
methylsulfonyl	CC(C)c1nc2ccc(S(C)(=O)=O)cc2[nH]1	CC(C)c1nc2ccc(S(C)(=O)=O)[c]c2[nH]1 + [H]	482.3
fluoro	CC(C)c1nc2ccc(F)cc2[nH]1	CC(C)c1nc2ccc(F)[c]c2[nH]1 + [H]	484.6
nitro	CC(C)c1nc2ccc([N+](=O)[O-])cc2[nH]1	CC(C)c1nc2ccc([N+](=O)[O-])[c]c2[nH]1 + [H]	485.1

substituent	molecule	product	bond dissociation enthalpy (kJ/mol)
formyl	COCCC(O)C=O	[CH2]COC + O=C[CH]O	307.0
4-cyanophenyl	COCCC(O)c1ccc(C#N)cc1	[CH2]COC + N#Cc1ccc([CH]O)cc1	320.7
4-(trifluoromethyl)phenyl	COCCC(O)c1ccc(C(F)(F)F)cc1	[CH2]COC + O[CH]c1ccc(C(F)(F)F)cc1	324.0
4-pyridyl	COCCC(O)c1ccncc1	[CH2]COC + O[CH]c1ccncc1	325.4
ethynyl	C#CC(O)CCOC	C#C[CH]O + [CH2]COC	325.4
phenyl	COCCC(O)c1ccccc1	[CH2]COC + O[CH]c1ccccc1	325.4
cyano	COCCC(O)C#N	[CH2]COC + N#C[CH]O	344.3
benzyl	COCCC(O)Cc1ccccc1	[CH2]COC + O[CH]Cc1ccccc1	369.6
tert-butyl	COCCC(O)C(C)(C)C	[CH2]COC + CC(C)(C)[CH]O	371.2
H	COCCCO	[CH2]COC + [CH2]O	372.6
hydroxymethyl	COCCC(O)CO	[CH2]COC + O[CH]CO	373.2
phenoxy	COCCC(O)Oc1ccccc1	[CH2]COC + O[CH]Oc1ccccc1	389.8

## Deprotonation enthalpy

substituent	molecule	product	deprotonation enthalpy (kJ/mol)
nitro	O=[N+]([O-])c1ccc2nc[nH]c2c1	O=[N+]([O-])c1ccc2nc[n-]c2c1	1364.8
cyano	N#Cc1ccc2nc[nH]c2c1	N#Cc1ccc2nc[n-]c2c1	1370.7
methylsulfonyl	CS(=O)(=O)c1ccc2nc[nH]c2c1	CS(=O)(=O)c1ccc2nc[n-]c2c1	1371.8
formyl	O=Cc1ccc2nc[nH]c2c1	O=Cc1ccc2nc[n-]c2c1	1381.9
trifluoromethyl	FC(F)(F)c1ccc2nc[nH]c2c1	FC(F)(F)c1ccc2nc[n-]c2c1	1386.6
carboxy	O=C(O)c1ccc2nc[nH]c2c1	O=C(O)c1ccc2nc[n-]c2c1	1390.1
acetyl	CC(=O)c1ccc2nc[nH]c2c1	CC(=O)c1ccc2nc[n-]c2c1	1391.0
carbamoyl	NC(=O)c1ccc2nc[nH]c2c1	NC(=O)c1ccc2nc[n-]c2c1	1395.5
methoxycarbonyl	COC(=O)c1ccc2nc[nH]c2c1	COC(=O)c1ccc2nc[n-]c2c1	1396.0
bromo	Brc1ccc2nc[nH]c2c1	Brc1ccc2nc[n-]c2c1	1398.1
chloro	Clc1ccc2nc[nH]c2c1	Clc1ccc2nc[n-]c2c1	1401.0
acetamido	CC(=O)Nc1ccc2nc[nH]c2c1	CC(=O)Nc1ccc2nc[n-]c2c1	1401.8
acetoxy	CC(=O)Oc1ccc2nc[nH]c2c1	CC(=O)Oc1ccc2nc[n-]c2c1	1402.1
ethynyl	C#Cc1ccc2nc[nH]c2c1	C#Cc1ccc2nc[n-]c2c1	1402.8
mercapto	Sc1ccc2nc[nH]c2c1	Sc1ccc2nc[n-]c2c1	1404.3
methylthio	CSc1ccc2nc[nH]c2c1	CSc1ccc2nc[n-]c2c1	1405.9
hydroxymethyl	OCc1ccc2nc[nH]c2c1	OCc1ccc2nc[n-]c2c1	1407.9
fluoro	Fc1ccc2nc[nH]c2c1	Fc1ccc2nc[n-]c2c1	1410.3
phenyl	c1ccc(-c2ccc3nc[nH]c3c2)cc1	c1ccc(-c2ccc3nc[n-]c3c2)cc1	1410.7
vinyl	C=Cc1ccc2nc[nH]c2c1	C=Cc1ccc2nc[n-]c2c1	1412.3
aminomethyl	NCc1ccc2nc[nH]c2c1	NCc1ccc2nc[n-]c2c1	1417.1
benzyl	c1ccc(Cc2ccc3nc[nH]c3c2)cc1	c1ccc(Cc2ccc3nc[n-]c3c2)cc1	1417.8
hydroxy	Oc1ccc2nc[nH]c2c1	Oc1ccc2nc[n-]c2c1	1425.3
H	c1ccc2[nH]cnc2c1	c1ccc2[n-]cnc2c1	1425.8
tert-butyl	CC(C)(C)c1ccc2nc[nH]c2c1	CC(C)(C)c1ccc2nc[n-]c2c1	1426.0
isopropyl	CC(C)c1ccc2nc[nH]c2c1	CC(C)c1ccc2nc[n-]c2c1	1426.3
dimethylamino	CN(C)c1ccc2nc[nH]c2c1	CN(C)c1ccc2nc[n-]c2c1	1426.7
cyclopropyl	c1nc2ccc(C3CC3)cc2[nH]1	c1nc2ccc(C3CC3)cc2[n-]1	1426.7
methoxy	COc1ccc2nc[nH]c2c1	COc1ccc2nc[n-]c2c1	1427.3
ethyl	CCc1ccc2nc[nH]c2c1	CCc1ccc2nc[n-]c2c1	1427.5
methyl	Cc1ccc2nc[nH]c2c1	Cc1ccc2nc[n-]c2c1	1429.4
amino	Nc1ccc2nc[nH]c2c1	Nc1ccc2nc[n-]c2c1	1435.5